Reaction thermochemistry (calculated, isolated molecules, 298.15 K, machine-learned potential, ±0.7 kcal/mol):

| reaction | type | ΔH (kcal/mol) | Gibbs energy of reaction (kcal/mol) |
| --- | --- | --- | --- |
| NCCC(=O)C=CCC1CC1 + hydrogen cyanide (C#N) -> N#CC(O)(C=CCC1CC1)CCN | addition of hydrogen cyanide to the carbonyl group | -11.0 | 0.9 |
| NCCC(=O)C=CCC1CC1 + hydrogen chloride (Cl) -> NCCC(=O)C(Cl)CCC1CC1 | addition of hydrogen chloride to the C=C bond | -10.7 | 0.2 |
| NCCC(=O)C=CCC1CC1 + methane (C) -> methylcyclopropane (CC1CC1) + CC=CC(=O)CCN | exchange of groups with methane | 2.7 | 0.5 |
| NCCC(=O)C=CCC1CC1 + hydrogen ([H][H]) -> NCCC(=O)CCCC1CC1 | hydrogenation of the C=C bond | -26.5 | -17.5 |
| NCCC(=O)C=CCC=O + chlorine (ClCl) -> NCCC(=O)C=CC(Cl)C=O + hydrogen chloride (Cl) | chlorination of a saturated carbon | -26.6 | -26.1 |
| NCCC(=O)C=CCC=O + hydrogen cyanide (C#N) -> N#CC(O)(C=CCC=O)CCN | addition of hydrogen cyanide to the carbonyl group | -11.2 | 0.5 |
| NCCC(=O)C=CCC=O + bromine (BrBr) -> NCCC(=O)C(Br)C(Br)CC=O | addition of bromine to the C=C bond | -25.1 | -13.1 |
| NCCC(=O)C=CCC=O + water (O) -> NCCC(=O)CC(O)CC=O | addition of water to the C=C bond | -11.7 | -0.2 |
| NCCC(=O)C=CCCc1ccccc1 + bromine (BrBr) -> NCCC(=O)C(Br)C(Br)CCc1ccccc1 | addition of bromine to the C=C bond | -24.8 | -12.4 |
| NCCC(=O)C=CCCc1ccccc1 + chlorine (ClCl) -> NCCC(=O)C=CCC(Cl)c1ccccc1 + hydrogen chloride (Cl) | chlorination of a saturated carbon | -29.4 | -28.9 |
| NCCC(=O)C=CCCc1ccccc1 + methane (C) -> CC(=O)C=CCCc1ccccc1 + ethylamine (CCN) | exchange of groups with methane | 3.9 | 1.0 |
| NCCC(=O)C=CCCc1ccccc1 + 1,3-butadiene (C=CC=C) -> NCCC(=O)C1CC=CCC1CCc1ccccc1 | Diels-Alder reaction with 1,3-butadiene | -35.3 | -20.7 |